**Reaction enthalpies from bond strengths (computed, gas phase, 298.15 K, bond dissociation enthalpies in kJ/mol, ±2 kJ/mol)**

CC(=O)OC=CN(C)Cc1cccs1 + hydrogen, [H][H] → CN(C=CO)Cc1cccs1 + acetaldehyde, CC=O
Broken: O-C in CC(=O)OC=CN(C)Cc1cccs1 254.9, H-H in hydrogen, [H][H] 435.4
Formed: O-H in CN(C=CO)Cc1cccs1 298.1, C-H in acetaldehyde, CC=O 372.9
ΔH = 690.3 - 671.0 = 19.3 kJ/mol

CC(C)C=CN(C)CCl + hydrogen peroxide, OO → 2-propanol, CC(C)O + CN(C=CO)CCl
Broken: C-C in CC(C)C=CN(C)CCl 418.9, O-O in hydrogen peroxide, OO 209.5
Formed: C-O in 2-propanol, CC(C)O 398.9, C-O in CN(C=CO)CCl 453.7
ΔH = 628.4 - 852.6 = -224.2 kJ/mol